Reaction enthalpies from bond strengths (calculated, isolated molecules, 298.15 K, bond dissociation enthalpies in kcal/mol, from a machine-learned potential, ±0.5 kcal/mol)

C#CC1CCC(=O)C(C(C)C)C1 + C → C#CC1CCC(=O)C(C(C)(C)C)C1 + [H][H]: ΔH 12.0 kcal/mol
  broken: C-H in C#CC1CCC(=O)C(C(C)C)C1 96.3, C-H in C 104.7
  formed: C-C in C#CC1CCC(=O)C(C(C)(C)C)C1 84.9, H-H in [H][H] 104.1

C#CC1CCC(=O)C(C)C1 + CCl → C + C#CC1CCC(=O)C(C)C1Cl: ΔH -6.0 kcal/mol
  broken: H-C in C#CC1CCC(=O)C(C)C1 100.1, C-Cl in CCl 83.6
  formed: H-C in C 104.7, C-Cl in C#CC1CCC(=O)C(C)C1Cl 85.0

C#CC1CCC(=O)C(CN)C1 + C → CC1CCC(=O)C(CN)C1 + C#C: ΔH 6.6 kcal/mol
  broken: C-C in C#CC1CCC(=O)C(CN)C1 124.6, C-H in C 104.7
  formed: C-C in CC1CCC(=O)C(CN)C1 89.5, C-H in C#C 133.2

C#CC1CCC(=O)C(F)C1 + N → NC1CCC(=O)C(F)C1 + C#C: ΔH 11.3 kcal/mol
  broken: C-C in C#CC1CCC(=O)C(F)C1 124.1, N-H in N 107.2
  formed: C-N in NC1CCC(=O)C(F)C1 86.8, C-H in C#C 133.2